## Conformers (calculated, gas phase, atoms numbered as in the SMILES, hydrogens last, ±0.004 eV)

### COC(=O)c1nnc(F)c(CN)c1Cl

conformer: shape, ΔE (eV)
1: C1-O2-C3-O4 3°; O2-C3-C5-N6 54°; C8-C10-C11-N12 101°; C10-C11-N12-H20 59°, 0.000
2: C1-O2-C3-O4 -3°; O2-C3-C5-N6 -51°; C8-C10-C11-N12 98°; C10-C11-N12-H20 59°, 0.001
3: C1-O2-C3-O4 -3°; O2-C3-C5-N6 -49°; C8-C10-C11-N12 96°; C10-C11-N12-H20 -170°, 0.039

### COP(=O)(OC)OCC(F)(F)F

1: C1-O2-P3-O4 46°; O2-P3-O5-C6 -77°; O2-P3-O7-C8 147°; P3-O7-C8-C9 -126°; O7-C8-C9-F10 -59°, 0.000
2: C1-O2-P3-O4 -52°; O2-P3-O5-C6 -54°; O2-P3-O7-C8 -156°; P3-O7-C8-C9 -111°; O7-C8-C9-F10 62°, 0.017
3: C1-O2-P3-O4 45°; O2-P3-O5-C6 174°; O2-P3-O7-C8 -90°; P3-O7-C8-C9 131°; O7-C8-C9-F10 59°, 0.041
4: C1-O2-P3-O4 37°; O2-P3-O5-C6 -74°; O2-P3-O7-C8 -52°; P3-O7-C8-C9 129°; O7-C8-C9-F10 179°, 0.044

### CP(C)C=C=CCC(N)=O

1: C1-P2-C4-C5 125°; C5-C6-C7-C8 -98°; C6-C7-C8-N9 33°; C7-C8-N9-H21 -2°, 0.000
2: C1-P2-C4-C5 129°; C5-C6-C7-C8 98°; C6-C7-C8-N9 -31°; C7-C8-N9-H21 -177°, 0.001
3: C1-P2-C4-C5 -111°; C5-C6-C7-C8 -109°; C6-C7-C8-N9 26°; C7-C8-N9-H21 1°, 0.037
4: C1-P2-C4-C5 -27°; C5-C6-C7-C8 84°; C6-C7-C8-N9 -80°; C7-C8-N9-H21 11°, 0.067
5: C1-P2-C4-C5 13°; C5-C6-C7-C8 -123°; C6-C7-C8-N9 118°; C7-C8-N9-H21 -173°, 0.077